# Cube of single atoms of H, O and Si, SiH16O, calculated

Start (Å):
H 1.39 0.06 -0.04
H 2.81 -0.12 -0.09
H 2.84 1.21 0.02
H 2.97 2.59 0.02
H 1.83 2.90 -0.03
H 0.47 2.86 -0.01
H -0.06 1.93 -0.06
H 0.01 0.06 2.24
H 1.97 -0.01 2.85
H 2.88 0.59 2.93
H 2.93 1.93 3.02
H 2.62 2.90 3.04
H 1.32 2.89 2.94
H -0.07 2.73 2.82
H -0.01 1.33 2.94
Si 2.93 -0.09 1.47
O 2.88 2.98 1.41
H 0.00 2.96 1.56

Relaxed: H2Si, H2O (water) and 6 H2 (hydrogen)
Energy released: 22.7 eV, ±2%

Relaxed positions (Å):
H 2.99 -1.32 -0.81
H 2.57 -0.65 -0.86
H 3.73 0.66 0.23
H 2.32 2.12 0.81
H 1.28 3.20 1.06
H -0.24 1.73 -0.88
H -0.18 1.34 -0.24
H 0.23 1.34 2.87
H 1.95 -0.34 1.07
H 3.82 0.71 3.20
H 3.36 1.24 2.95
H 2.01 3.69 3.88
H 1.81 3.96 4.54
H -0.31 4.37 2.23
H -0.40 1.01 3.08
Si 3.40 -0.68 0.84
O 2.09 2.82 1.42
H -0.71 4.52 1.63

# Pair of linked rings of single atoms of Cl and O, Cl12O12

Start (Å):
Cl 4.75 0.03 0.03
Cl 3.79 2.24 -0.05
Cl 2.22 3.82 0.03
Cl 0.01 4.47 -0.06
Cl -2.26 4.03 -0.12
Cl -3.80 2.24 0.02
Cl -4.29 -0.11 0.10
Cl -3.84 -2.20 0.08
Cl -2.35 -3.94 0.06
Cl 0.05 -4.39 -0.04
Cl 2.20 -3.73 -0.06
Cl 3.92 -2.19 -0.02
O 9.14 0.11 0.06
O 8.44 0.05 2.32
O 6.73 0.05 3.76
O 4.70 0.07 4.41
O 2.30 -0.02 3.88
O 0.81 -0.07 2.20
O 0.28 -0.02 -0.04
O 0.75 -0.07 -2.26
O 2.40 -0.01 -3.89
O 4.60 -0.02 -4.49
O 6.76 0.03 -3.69
O 8.42 -0.00 -2.18

Relaxed: 6 Cl2 and 6 O2
Energy released: 870 kcal/mol, ±2%

# Pair of linked rings of single atoms of S and Zn, Zn12S12

Start (Å):
S 4.00 -0.08 0.03
Zn 3.31 1.93 -0.08
S 1.84 3.31 0.01
Zn 0.00 3.88 0.03
S -1.98 3.62 0.11
Zn -3.32 1.95 -0.04
S -3.81 0.02 -0.06
Zn -3.39 -1.84 -0.00
S -2.08 -3.54 -0.01
Zn 0.06 -3.72 0.00
S 1.82 -3.25 -0.00
Zn 3.27 -2.01 -0.01
S 8.11 -0.03 -0.04
Zn 7.42 -0.07 1.88
S 5.87 -0.01 3.30
Zn 3.97 -0.16 3.75
S 1.93 -0.01 3.51
Zn 0.71 0.11 1.88
S 0.26 -0.05 0.02
Zn 0.64 0.12 -1.99
S 1.85 -0.07 -3.49
Zn 4.10 -0.08 -3.87
S 5.88 -0.02 -3.27
Zn 7.33 0.02 -1.97

Relaxed: Zn12S12
Energy released: 381 kcal/mol, ±2%